Computed positions (Å), relaxed molecules. Atoms in the order of the SMILES, hydrogens last

CCCC(=O)O/N=C\Cc1ccccc1

Double bonds: C4=O5, N7=C8
Aromatic bonds: C10:C11, C10:C15, C11:C12, C12:C13, C13:C14, C14:C15

Angles: C1–C2–C3 111°, C2–C3–C4 112°, C3–C4–O5 125°, C3–C4–O6 118°, O5–C4–O6 116°, C4–O6–N7 114°, O6–N7–C8 110°, N7–C8–C9 128°, C8–C9–C10 110°, C9–C10–C11 120°, C9–C10–C15 121°, C11–C10–C15 119°, C10–C11–C12 120°, C11–C12–C13 120°, C12–C13–C14 120°, C13–C14–C15 120°, C10–C15–C14 121°

C1: at (4.485, -1.027, -2.804)
C2: at (3.274, -1.760, -2.247)
C3: at (2.186, -0.787, -1.825)
C4: at (0.979, -1.501, -1.286)
O5: at (0.873, -2.686, -1.156)
O6: at (-0.106, -0.746, -0.909)
N7: at (0.091, 0.649, -1.049)
C8: at (-0.973, 1.280, -0.735)
C9: at (-2.284, 0.719, -0.272)
C10: at (-2.397, 0.814, 1.233)
C11: at (-1.649, -0.043, 2.044)
C12: at (-1.736, 0.048, 3.427)
C13: at (-2.568, 0.996, 4.017)
C14: at (-3.312, 1.852, 3.215)
C15: at (-3.224, 1.761, 1.829)
H16: at (4.919, -0.362, -2.055)
H17: at (4.215, -0.420, -3.668)
H18: at (5.258, -1.727, -3.116)
H19: at (2.873, -2.448, -2.991)
H20: at (3.562, -2.373, -1.393)
H21: at (1.872, -0.157, -2.658)
H22: at (2.544, -0.093, -1.063)
H23: at (-0.858, 2.356, -0.801)
H24: at (-2.373, -0.315, -0.595)
H25: at (-3.084, 1.298, -0.732)
H26: at (-1.005, -0.781, 1.585)
H27: at (-1.157, -0.623, 4.045)
H28: at (-2.637, 1.063, 5.093)
H29: at (-3.961, 2.590, 3.666)
H30: at (-3.809, 2.427, 1.207)

O=C1[C@H](C(F)F)CC[C@H]1C(F)F

Double bond: O1=C2

Angles: O1–C2–C3 126°, O1–C2–C9 126°, C3–C2–C9 109°, C2–C3–C4 111°, C2–C3–C7 104°, C4–C3–C7 116°, C3–C4–F5 110°, C3–C4–F6 110°, F5–C4–F6 107°, C3–C7–C8 104°, C7–C8–C9 104°, C2–C9–C8 104°, C2–C9–C10 111°, C8–C9–C10 116°, C9–C10–F11 110°, C9–C10–F12 110°, F11–C10–F12 107°

O1: at (-2.055, -0.786, -0.294)
C2: at (-0.941, -0.359, -0.133)
C3: at (0.300, -1.197, 0.158)
C4: at (0.000, -2.281, 1.159)
F5: at (-0.317, -1.725, 2.360)
F6: at (1.101, -3.050, 1.356)
C7: at (1.361, -0.178, 0.568)
C8: at (0.993, 1.082, -0.231)
C9: at (-0.534, 1.110, -0.189)
C10: at (-1.216, 1.814, -1.333)
F11: at (-0.896, 3.134, -1.325)
F12: at (-0.776, 1.304, -2.515)
H13: at (0.574, -1.681, -0.784)
H14: at (-0.827, -2.923, 0.859)
H15: at (1.283, 0.018, 1.638)
H16: at (2.370, -0.522, 0.362)
H17: at (1.325, 0.979, -1.264)
H18: at (1.439, 1.983, 0.178)
H19: at (-0.889, 1.566, 0.740)
H20: at (-2.299, 1.716, -1.308)